# Computed geometry and vibrations (gas phase, Å, at the energy minimum)

## CC(C)[C@@H](CC[C@@H]1NC[C@@H]2CCNCC[C@H]2S1)N[C@@H]1CCCN1, C18H36N4S

59
CC(C)[C@@H](CC[C@@H]1NC[C@@H]2CCNCC[C@H]2S1)N[C@@H]1CCCN1 C18H36N4S
C -2.108 -2.271 -0.565
H 0.376 4.512 -0.765
C 4.449 -1.246 -1.624
C 5.024 -0.505 -2.856
H -2.172 -2.869 1.478
C -3.487 -1.682 3.631
H -2.877 -0.034 0.687
C -0.617 0.363 -1.125
H 4.915 -1.105 -3.758
C -4.658 -3.219 2.104
H 1.858 2.523 2.035
H -5.653 -3.639 1.950
H 1.709 1.058 0.161
H -2.483 0.189 3.338
C -2.709 -2.158 0.841
H 1.998 4.271 1.820
H -5.149 -2.782 4.012
H -2.623 -1.575 -1.233
H 1.954 5.263 -0.558
H -2.303 -3.273 -0.951
S -0.700 -0.434 1.571
N -0.672 -2.043 -0.664
C 3.339 0.770 -1.667
H -4.817 -1.683 0.605
H -3.976 -4.058 2.316
N 2.063 1.418 -1.830
H 3.931 1.201 -0.845
C -4.189 -2.552 0.818
H 3.503 0.744 -3.801
H 2.152 2.213 -2.448
C 1.414 1.811 -0.574
H 5.097 -1.093 -0.759
C 4.182 0.782 -2.947
C -0.210 -0.760 -0.174
H 0.456 3.469 1.543
H 4.346 -2.318 -1.774
C -3.143 -0.472 2.771
H 0.878 -0.811 -0.129
H 6.085 -0.294 -2.733
C -2.484 -0.756 1.408
H -2.653 -2.399 3.643
H -1.704 0.408 -1.207
C 1.914 3.165 -0.039
H -0.582 2.073 0.180
C 1.449 4.352 -0.877
C -0.102 1.747 -0.744
H -0.402 2.446 -1.529
H -0.192 -2.771 -0.150
H -0.233 0.088 -2.108
N -4.750 -2.293 3.223
H 3.008 3.123 -0.094
H -4.074 0.073 2.613
H 4.789 1.683 -3.034
H 1.657 4.220 -1.941
H -4.348 -3.265 0.004
C 1.535 3.367 1.424
H 2.460 -0.995 -1.996
N 3.147 -0.644 -1.333
H -3.620 -1.336 4.656

Harmonic vibrations (cm^-1): 14, 22, 35, 42, 53, 56, 70, 77, 88, 106, 124, 168, 196, 207, 219, 226, 235, 253, 262, 278, 297, 308, 335, 350, 360, 368, 382, 400, 409, 422, 458, 476, 500, 524, 534, 547, 580, 606, 618, 653, 657, 712, 717, 764, 791, 800, 804, 816, 859, 869, 872, 885, 895, 914, 917, 919, 931, 966, 973, 981, 985, 991, 999, 1007, 1018, 1034, 1044, 1054, 1058, 1084, 1092, 1099, 1102, 1118, 1123, 1129, 1146, 1162, 1178, 1183, 1188, 1192, 1200, 1215, 1222, 1225, 1237, 1243, 1245, 1263, 1278, 1280, 1282, 1292, 1302, 1317, 1322, 1325, 1331, 1336, 1345, 1348, 1357, 1362, 1369, 1375, 1378, 1383, 1384, 1393, 1395, 1400, 1408, 1420, 1423, 1431, 1432, 1456, 1473, 1479, 1487, 1487, 1488, 1492, 1492, 1494, 1497, 1504, 1508, 1508, 1510, 1511, 1512, 1518, 1521, 2929, 2937, 2963, 3005, 3008, 3018, 3023, 3027, 3030, 3031, 3034, 3037, 3044, 3049, 3050, 3053, 3066, 3067, 3069, 3078, 3080, 3082, 3086, 3090, 3094, 3096, 3099, 3105, 3109, 3110, 3111, 3124, 3460, 3516, 3537, 3539
Zero-point energy: 1424 kJ/mol
Entropy at 298.15 K (vibrations below 60 cm^-1 counted as 60): 686.6 J/(mol K)
Rotational constants (GHz): 0.418, 0.114, 0.099

## CC(C)[C@@H](CC[C@@H]1NC[C@H]2CCNCC[C@H]2S1)N[C@@H]1CCCN1, C18H36N4S

59
CC(C)[C@@H](CC[C@@H]1NC[C@H]2CCNCC[C@H]2S1)N[C@@H]1CCCN1 C18H36N4S
C 1.884 -1.723 1.096
H 1.891 -2.082 -1.001
C 1.178 -2.190 -0.180
H -0.817 -1.704 1.840
H 2.193 3.023 -3.756
C 0.463 0.612 1.406
H 0.412 1.198 -1.188
H -0.743 4.673 -2.024
H -1.328 -0.501 -2.267
C 0.262 4.451 -2.377
H 0.016 -3.923 2.452
H -0.578 2.410 1.768
H -3.349 -1.383 -1.546
H 1.879 2.741 -0.018
C -0.122 -1.396 2.628
H 2.136 1.555 -2.774
N 1.543 -4.646 0.425
H 0.401 -3.946 -1.135
C -2.753 -0.840 -0.805
H -3.144 0.554 0.790
N -1.666 -0.068 -1.421
C 1.953 2.631 -2.768
H -0.275 -3.653 0.438
C -3.569 1.343 -1.188
H -4.228 1.083 -2.018
N -0.073 0.060 2.628
C 1.049 -3.623 2.643
C 1.977 -4.505 1.822
H -0.558 -1.720 3.575
H 2.649 3.082 -2.060
N -1.351 2.319 -0.913
C 0.508 2.947 -2.399
H 0.568 3.882 0.232
H -2.022 1.566 -2.715
H 2.996 -4.107 1.894
S 2.182 0.075 1.047
H -3.857 2.322 -0.813
C 0.660 -3.628 -0.123
H -1.572 2.202 0.068
H -0.164 0.252 0.586
H 0.977 4.956 -1.725
C 1.219 -2.103 2.426
C -3.609 0.229 -0.143
H 1.099 2.478 2.241
H 1.227 -3.835 3.698
H 0.339 -1.530 -0.417
C 0.099 2.247 -1.093
H -2.357 -1.567 -0.094
C -2.112 1.326 -1.656
H -4.616 -0.117 0.082
H 2.001 -5.499 2.272
C 0.802 2.820 0.136
C 0.429 2.130 1.450
H 1.897 -1.732 3.201
H 0.488 0.380 3.411
H 2.340 -4.779 -0.179
H 0.380 4.870 -3.376
H -0.128 2.522 -3.183
H 2.893 -2.138 1.100

Harmonic vibrations (cm^-1): 17, 33, 34, 48, 52, 59, 65, 99, 118, 132, 140, 162, 201, 212, 227, 242, 249, 257, 265, 273, 277, 295, 313, 340, 353, 363, 383, 390, 413, 436, 478, 489, 530, 538, 546, 568, 580, 585, 599, 623, 640, 679, 725, 739, 773, 804, 835, 844, 856, 864, 880, 884, 890, 905, 914, 926, 932, 936, 952, 959, 967, 971, 976, 1004, 1011, 1023, 1037, 1056, 1062, 1068, 1085, 1095, 1111, 1120, 1124, 1133, 1144, 1149, 1170, 1173, 1188, 1197, 1205, 1207, 1212, 1216, 1236, 1239, 1244, 1263, 1274, 1279, 1291, 1296, 1303, 1321, 1323, 1327, 1332, 1340, 1346, 1349, 1354, 1358, 1368, 1377, 1381, 1387, 1390, 1395, 1397, 1402, 1410, 1413, 1417, 1421, 1433, 1442, 1481, 1484, 1487, 1493, 1494, 1495, 1497, 1504, 1504, 1507, 1508, 1512, 1519, 1520, 1533, 1534, 1537, 2982, 2989, 2994, 3010, 3012, 3021, 3024, 3026, 3029, 3032, 3033, 3043, 3044, 3048, 3050, 3051, 3052, 3054, 3059, 3065, 3069, 3070, 3073, 3078, 3093, 3094, 3102, 3105, 3107, 3117, 3122, 3127, 3490, 3524, 3554, 3566
Zero-point energy: 1425 kJ/mol
Entropy at 298.15 K (vibrations below 60 cm^-1 counted as 60): 678.1 J/(mol K)
Rotational constants (GHz): 0.349, 0.159, 0.140